## Isomers of C4H8F3N (calculated, isolated molecules, 298.15 K, ±1.5 kJ/mol)

isomer	enthalpy above the lowest of these (kJ/mol)
C[C@@H](N)CC(F)(F)F	0.0
C[C@@H](CN)C(F)(F)F	8.4
NCCCC(F)(F)F	8.9
CCNCC(F)(F)F	38.2
NC[C@@H](F)CC(F)F	55.7